Reaction enthalpies from bond strengths (calculated, isolated molecules, 298.15 K, bond dissociation enthalpies in kcal/mol, ±0.6 kcal/mol)

CS(=O)(=O)COC(=O)CC(F)F + CCl (chloromethane) -> CC(F)F + CS(=O)(=O)COC(=O)CCl; broken C-C in CS(=O)(=O)COC(=O)CC(F)F 90.1, C-Cl in CCl (chloromethane) 83.6; formed C-C in CC(F)F 97.1, C-Cl in CS(=O)(=O)COC(=O)CCl 75.7; ΔH 173.7 - 172.8 = 0.9 kcal/mol